**Bonds broken and formed (computed, isolated molecules, 298.15 K, bond dissociation enthalpies in kJ/mol, ±2 kJ/mol)**

CC(C)CNC(=O)CC(C)(C)C + chlorine, ClCl → hydrogen chloride, Cl + CC(C)CNC(=O)C(Cl)C(C)(C)C: ΔH -122.0 kJ/mol
  broken: H-C in CC(C)CNC(=O)CC(C)(C)C 399.6, Cl-Cl in chlorine, ClCl 242.0
  formed: H-Cl in hydrogen chloride, Cl 431.1, C-Cl in CC(C)CNC(=O)C(Cl)C(C)(C)C 332.5